Calculated torsional profiles (isolated molecules, the rest relaxed at each angle, atoms numbered as in the SMILES, hydrogens last, from a machine-learned potential, ±0.004 eV)

C=C=Cc1ccc(Cl)cc1

C2-C3-C4-C5 angle (degrees): relative energy (eV)
-165: 0.009
-150: 0.036
-135: 0.079
-120: 0.132
-105: 0.178
-90: 0.195
-75: 0.177
-60: 0.132
-45: 0.080
-30: 0.036
-15: 0.009
0: 0.000
15: 0.009
30: 0.036
45: 0.080
60: 0.132
75: 0.177
90: 0.195
105: 0.178
120: 0.132
135: 0.079
150: 0.036
165: 0.009
180: 0.000

FC(F)(F)Oc1cccnc1

C2-O5-C6-C7 angle (degrees): relative energy (eV)
-165: 0.031
-150: 0.036
-135: 0.038
-120: 0.027
-105: 0.008
-90: 0.000
-75: 0.006
-60: 0.020
-45: 0.025
-30: 0.021
-15: 0.017
0: 0.015
15: 0.017
30: 0.021
45: 0.025
60: 0.020
75: 0.006
90: 0.000
105: 0.008
120: 0.027
135: 0.038
150: 0.036
165: 0.031
180: 0.028

C=C(C1CCC1)[C@@H]1CO1

C1-C2-C3-C4 angle (degrees): relative energy (eV)
-165: 0.048
-150: 0.026
-135: 0.018
-120: 0.017
-105: 0.030
-90: 0.064
-75: 0.105
-60: 0.114
-45: 0.075
-30: 0.026
-15: 0.000
0: 0.004
15: 0.030
30: 0.061
45: 0.080
60: 0.081
75: 0.065
90: 0.036
105: 0.010
120: 0.003
135: 0.023
150: 0.063
165: 0.094
180: 0.082

C#C[C@@H]1C[C@@H]1/C=C/CCl

C4-C5-C6-C7 angle (degrees): relative energy (eV)
-165: 0.102
-150: 0.127
-135: 0.121
-120: 0.110
-105: 0.118
-90: 0.141
-75: 0.158
-60: 0.156
-45: 0.130
-30: 0.098
-15: 0.079
0: 0.071
15: 0.064
30: 0.062
45: 0.074
60: 0.097
75: 0.113
90: 0.104
105: 0.069
120: 0.029
135: 0.003
150: 0.000
165: 0.020
180: 0.058